Conformers (calculated, gas phase, atoms numbered as in the SMILES, hydrogens last, from a machine-learned potential, ±0.4 kJ/mol)

**C#CCOC(=O)OCF**

conformer	shape	energy above the lowest (kJ/mol)
1	C2-C3-O4-C5 80°; C3-O4-C5-O6 4°; O4-C5-O7-C8 -175°; C5-O7-C8-F9 84°	0.0
2	C2-C3-O4-C5 80°; C3-O4-C5-O6 3°; O4-C5-O7-C8 177°; C5-O7-C8-F9 -83°	0.9
3	C2-C3-O4-C5 -179°; C3-O4-C5-O6 1°; O4-C5-O7-C8 176°; C5-O7-C8-F9 -83°	1.0
4	C2-C3-O4-C5 -80°; C3-O4-C5-O6 -3°; O4-C5-O7-C8 180°; C5-O7-C8-F9 178°	8.6
5	C2-C3-O4-C5 -180°; C3-O4-C5-O6 2°; O4-C5-O7-C8 6°; C5-O7-C8-F9 76°	12.3

**C#CCOC(=O)OCOC(C)=O**

conformer	shape	energy above the lowest (kJ/mol)
1	C2-C3-O4-C5 -178°; C3-O4-C5-O6 0°; O4-C5-O7-C8 177°; C5-O7-C8-O9 -82°; O7-C8-O9-C10 -85°	0.0
2	C2-C3-O4-C5 -79°; C3-O4-C5-O6 -4°; O4-C5-O7-C8 176°; C5-O7-C8-O9 -80°; O7-C8-O9-C10 174°	2.7
3	C2-C3-O4-C5 -80°; C3-O4-C5-O6 -4°; O4-C5-O7-C8 -178°; C5-O7-C8-O9 79°; O7-C8-O9-C10 -175°	3.0
4	C2-C3-O4-C5 -176°; C3-O4-C5-O6 0°; O4-C5-O7-C8 178°; C5-O7-C8-O9 -81°; O7-C8-O9-C10 178°	3.4
5	C2-C3-O4-C5 -81°; C3-O4-C5-O6 -4°; O4-C5-O7-C8 178°; C5-O7-C8-O9 -178°; O7-C8-O9-C10 82°	3.4